Bond lengths and angles, computed (gas phase, atoms numbered as in the SMILES, hydrogens last)

**C[C@H](c1cncnc1)[C@H](Cl)CO/C=N\O**

bond	length (Å)
C1-C2	1.526
C2-C3	1.510
C3:C4	1.390
C4:N5	1.335
N5:C6	1.332
C6:N7	1.332
N7:C8	1.334
C2-C9	1.533
C9-Cl10	1.797
C9-C11	1.520
C11-O12	1.418
O12-C13	1.345
C13=N14	1.271
N14-O15	1.407
C8:C3	1.393

angle	value (degrees)
C1-C2-C3	111.8
C1-C2-C9	111.8
C3-C2-C9	109.7
C2-C3-C4	122.9
C2-C3-C8	121.5
C4-C3-C8	115.6
C3-C4-N5	123.0
C4-N5-C6	115.7
N5-C6-N7	127.1
C6-N7-C8	116.0
N7-C8-C3	122.7
C2-C9-Cl10	109.8
C2-C9-C11	113.3
Cl10-C9-C11	108.9

**C[C@H](c1cncnc1)[C@@H](Cl)CO/C=N\O**

bond	length (Å)
C1-C2	1.525
C2-C3	1.508
C3:C4	1.393
C4:N5	1.334
N5:C6	1.332
C6:N7	1.332
N7:C8	1.335
C2-C9	1.533
C9-Cl10	1.792
C9-C11	1.515
C11-O12	1.426
O12-C13	1.344
C13=N14	1.271
N14-O15	1.403
C8:C3	1.393

angle	value (degrees)
C1-C2-C3	113.1
C1-C2-C9	111.5
C3-C2-C9	112.8
C2-C3-C4	120.8
C2-C3-C8	123.7
C4-C3-C8	115.5
C3-C4-N5	123.0
C4-N5-C6	115.8
N5-C6-N7	127.1
C6-N7-C8	115.9
N7-C8-C3	122.8
C2-C9-Cl10	112.6
C2-C9-C11	113.6
Cl10-C9-C11	106.0